Calculated deprotonation enthalpies (gas phase, 298.15 K, from a machine-learned potential, ±0.02 eV)

CC(=O)OCC(=O)c1cccc(OC(C)=O)c1:

{"ion_formed": "[CH2-]C(=O)Oc1cccc(C(=O)COC(C)=O)c1", "atom": "C", "deprotonation_enthalpy_ev": 15.296}
{"ion_formed": "CC(=O)O[CH-]C(=O)c1cccc(OC(C)=O)c1", "atom": "C", "deprotonation_enthalpy_ev": 15.296}
{"ion_formed": "[CH2-]C(=O)OCC(=O)c1cccc(OC(C)=O)c1", "atom": "C", "deprotonation_enthalpy_ev": 15.611}

CC(C)C1CC(O)OC1=O:

{"ion_formed": "CC(C)[C-]1CC(O)OC1=O", "atom": "C", "deprotonation_enthalpy_ev": 15.738}

O=C(O)C(O)S:

{"ion_formed": "O=C([O-])C(O)S", "atom": "O", "deprotonation_enthalpy_ev": 14.178}
{"ion_formed": "O=C(O)C(O)[S-]", "atom": "S", "deprotonation_enthalpy_ev": 14.343}
{"ion_formed": "O=C(O)C([O-])S", "atom": "O", "deprotonation_enthalpy_ev": 14.552}
{"ion_formed": "O=C(O)[C-](O)S", "atom": "C", "deprotonation_enthalpy_ev": 15.462}

CC(C)CC(C)CO:

{"ion_formed": "CC(C)CC(C)C[O-]", "atom": "O", "deprotonation_enthalpy_ev": 16.196}

NCCC(CC=O)c1ccc(F)cc1:

{"ion_formed": "NCCC([CH-]C=O)c1ccc(F)cc1", "atom": "C", "deprotonation_enthalpy_ev": 15.355}
{"ion_formed": "[NH-]CCC(CC=O)c1ccc(F)cc1", "atom": "N", "deprotonation_enthalpy_ev": 16.563}

CS(=O)(=O)c1ccc(O)c(-c2ccccc2)c1:

{"ion_formed": "CS(=O)(=O)c1ccc([O-])c(-c2ccccc2)c1", "atom": "O", "deprotonation_enthalpy_ev": 14.254}
{"ion_formed": "[CH2-]S(=O)(=O)c1ccc(O)c(-c2ccccc2)c1", "atom": "C", "deprotonation_enthalpy_ev": 15.791}

C=CCC(C=C)NC=Cc1ccc(F)cc1:

{"ion_formed": "C=CCC(C=C)[N-]C=Cc1ccc(F)cc1", "atom": "N", "deprotonation_enthalpy_ev": 15.283}

Cc1cocc1S(C)(=O)=O:

{"ion_formed": "[CH2-]S(=O)(=O)c1cocc1C", "atom": "C", "deprotonation_enthalpy_ev": 15.731}